**Isomers, computed (gas phase, 298.15 K)**

C11H13F2NO2S (±3 kJ/mol)

isomer	relative enthalpy (kJ/mol)
CC(C)(CC(F)F)Sc1cccc(C(=O)O)n1	0.0
CS(=O)(=O)[C@H]1CCCc2cnc(C(F)F)cc21	72.0

C10H10Si (±2 kJ/mol)

isomer	relative enthalpy (kJ/mol)
1-silylnaphthalene ([SiH3]c1cccc2ccccc12)	0.0
C#C/C=C/c1cccc([SiH3])c1	235.8

C9H7NS (±2 kJ/mol)

isomer	relative enthalpy (kJ/mol)
Sc1ccc2ccccc2n1	0.0
c1ccc(-c2cncs2)cc1	33.5
2-(2-thienyl)pyridine (c1ccc(-c2cccs2)nc1)	42.5
N#CC(=S)Cc1ccccc1	121.4
N#CC=C=CCc1cccs1	235.5

C6H8ClN (±1.5 kJ/mol)

isomer	relative enthalpy (kJ/mol)
C#CC[C@H]1N[C@@H]1CCl	0.0
CC#C[C@H]1C[N@]1CCl	10.5
CC#CN1C[C@H]1CCl	32.1

C18H24 (±1.2 kJ/mol)

isomer	relative enthalpy (kJ/mol)
C#C[C@H]1C[C@H](C(C)C)CC[C@H]1Cc1ccccc1	0.0
C#C[C@H]1C[C@@H](C(C)C)CC[C@@H]1Cc1ccccc1	1.5
C#C[C@H]1C[C@@H](C(C)C)CC[C@H]1Cc1ccccc1	7.9
C#C[C@H]1C[C@H](C(C)C)CC[C@@H]1Cc1ccccc1	8.8

C11H16F3NO2S (±1.2 kJ/mol)

isomer	relative enthalpy (kJ/mol)
COC(=O)[C@]1(C(F)(F)F)CCN[C@H]2CCSC[C@@H]21	0.0
COC(=O)[C@]1(C(F)(F)F)CCN[C@@H]2CCSC[C@@H]21	5.5
COC(=O)[C@]1(C(F)(F)F)CCN[C@@H]2CCSC[C@H]21	26.3
COC(=O)[C@]1(C(F)(F)F)CCN[C@H]2CCSC[C@H]21	28.5

C9H11NO3S (±1 kJ/mol)

isomer	relative enthalpy (kJ/mol)
C[S@](=O)C[C@@H](N=O)Oc1ccccc1	0.0
C[S@](=O)C[C@H](N=O)Oc1ccccc1	0.5

C5H10BNO3 (±0.8 kJ/mol)

isomer	relative enthalpy (kJ/mol)
CCCC(=O)/N=C/B(O)O	0.0
CCCC(=O)/N=C\B(O)O	2.5